Calculated enthalpies of homolysis (isolated molecules, 298.15 K, some bonds left out, from a machine-learned potential, ±2 kJ/mol)

N#Cc1ccc(C(Cl)CCC2CC2)cc1:

bond: radicals formed; enthalpy of homolysis (kJ/mol)
- C-C: [C]#N + ClC(CCC1CC1)c1cc[c]cc1; 559.9
- C-H: N#Cc1[c]cc(C(Cl)CCC2CC2)cc1 + [H] (hydrogen atom); 479.3
- C-H: N#Cc1c[c]c(C(Cl)CCC2CC2)cc1 + [H] (hydrogen atom); 474.9
- C-H: N#Cc1ccc(C(Cl)CCC2[CH]C2)cc1 + [H] (hydrogen atom); 454.9
- C-H: N#Cc1ccc(C(Cl)CC[C]2CC2)cc1 + [H] (hydrogen atom); 443.0
- C-C: N#Cc1cc[c]cc1 + Cl[CH]CCC1CC1; 422.4
- C-C: [CH2]CC(Cl)c1ccc(C#N)cc1 + [CH]1CC1; 415.4
- C-H: N#Cc1ccc(C(Cl)[CH]CC2CC2)cc1 + [H] (hydrogen atom); 410.8
- C-H: N#Cc1ccc(C(Cl)C[CH]C2CC2)cc1 + [H] (hydrogen atom); 402.2
- C-C: [CH2]C(Cl)c1ccc(C#N)cc1 + [CH2]C1CC1; 367.1
- C-H: N#Cc1ccc([C](Cl)CCC2CC2)cc1 + [H] (hydrogen atom); 354.7
- C-C: N#Cc1ccc([CH]Cl)cc1 + [CH2]CC1CC1; 322.4
- C-Cl: N#Cc1ccc([CH]CCC2CC2)cc1 + [Cl] (chlorine atom); 298.4

COC(=O)COc1cccc(C(=O)OC)c1:

- C-H: COC(=O)COc1cc[c]c(C(=O)OC)c1 + [H] (hydrogen atom); 479.8
- C-H: COC(=O)COc1[c]c(C(=O)OC)ccc1 + [H] (hydrogen atom); 476.3
- C-H: COC(=O)COc1[c]ccc(C(=O)OC)c1 + [H] (hydrogen atom); 474.2
- C-H: COC(=O)COc1c[c]cc(C(=O)OC)c1 + [H] (hydrogen atom); 472.7
- C-C: COC(=O)COc1c[c]ccc1 + CO[C]=O; 452.7
- C-O: COC(=O)C[O] + COC(=O)c1c[c]ccc1; 431.7
- C-O: COC(=O)COc1cccc([C]=O)c1 + C[O] (methoxy radical); 420.8
- C-O: C[O] (methoxy radical) + COC(=O)c1cccc(OC[C]=O)c1; 418.5
- C-H: [CH2]OC(=O)COc1cccc(C(=O)OC)c1 + [H] (hydrogen atom); 418.1
- C-H: [CH2]OC(=O)c1cccc(OCC(=O)OC)c1 + [H] (hydrogen atom); 416.5
- C-H: COC(=O)[CH]Oc1cccc(C(=O)OC)c1 + [H] (hydrogen atom); 377.4
- C-O: [CH3] (methyl radical) + COC(=O)c1cccc(OCC([O])=O)c1; 374.6
- C-C: CO[C]=O + [CH2]Oc1cccc(C(=O)OC)c1; 371.4
- C-O: COC(=O)COc1cccc(C([O])=O)c1 + [CH3] (methyl radical); 366.8
- C-O: [CH2]C(=O)OC + COC(=O)c1cccc([O])c1; 256.3

Nc1nc(=O)[nH]cc1Br:

- C-H: Nc1nc(=O)[nH][c]c1Br + [H] (hydrogen atom); 474.1
- N-H: [NH]c1nc(=O)[nH]cc1Br + [H] (hydrogen atom); 466.5
- C-N: [NH2] (amino radical) + O=c1n[c]c(Br)c[nH]1; 459.0
- N-H: NC1=NC(=O)[N]C=C1Br + [H] (hydrogen atom); 416.9
- C-Br: Nc1[c]c[nH]c(=O)n1 + [Br] (bromine atom); 350.3

NC(O)CC1CO1:

- O-H: NC([O])CC1CO1 + [H] (hydrogen atom); 450.1
- C-H: NC(O)CC1[CH]O1 + [H] (hydrogen atom); 437.2
- C-H: NC(O)C[C]1CO1 + [H] (hydrogen atom); 432.3
- N-H: [NH]C(O)CC1CO1 + [H] (hydrogen atom); 427.8
- C-H: NC(O)[CH]C1CO1 + [H] (hydrogen atom); 412.4
- C-C: [CH2]C(N)O + [CH]1CO1; 411.8
- C-O: N[CH]CC1CO1 + [OH] (hydroxyl radical); 393.5
- C-H: N[C](O)CC1CO1 + [H] (hydrogen atom); 387.9
- C-N: [NH2] (amino radical) + O[CH]CC1CO1; 363.6
- C-C: N[CH]O + [CH2]C1CO1; 360.1

CC(C)(C)CC(O)CCO:

- O-H: CC(C)(C)CC(O)CC[O] + [H] (hydrogen atom); 441.9
- O-H: CC(C)(C)CC([O])CCO + [H] (hydrogen atom); 439.7
- C-H: CC(C)(C)CC(O)[CH]CO + [H] (hydrogen atom); 423.6
- C-H: [CH2]C(C)(C)CC(O)CCO + [H] (hydrogen atom); 419.0
- C-H: CC(C)(C)[CH]C(O)CCO + [H] (hydrogen atom); 413.7
- C-O: CC(C)(C)C[CH]CCO + [OH] (hydroxyl radical); 398.8
- C-O: [CH2]CC(O)CC(C)(C)C + [OH] (hydroxyl radical); 398.6
- C-H: CC(C)(C)CC(O)C[CH]O + [H] (hydrogen atom); 393.6
- C-H: CC(C)(C)C[C](O)CCO + [H] (hydrogen atom); 383.8
- C-C: [CH2]C(O)CC(C)(C)C + [CH2]O; 372.1
- C-C: CC(C)(C)C[CH]O + [CH2]CO; 364.6
- C-C: [CH3] (methyl radical) + C[C](C)CC(O)CCO; 363.0
- C-C: C[C](C)C (tert-butyl radical) + [CH2]C(O)CCO; 359.6
- C-C: [CH2]C(C)(C)C + O[CH]CCO; 351.4

NC(=O)CNC(=O)CON=O:

- N-H: [NH]C(=O)CNC(=O)CON=O + [H] (hydrogen atom); 476.1
- N-H: NC(=O)C[N]C(=O)CON=O + [H] (hydrogen atom); 466.5
- C-N: [NH2] (amino radical) + O=[C]CNC(=O)CON=O; 424.7
- C-N: [NH]CC(N)=O + O=[C]CON=O; 412.6
- C-N: [CH2]C(N)=O + [NH]C(=O)CON=O; 406.2
- C-C: NC(=O)CN[C]=O + [CH2]ON=O; 359.8
- C-H: NC(=O)[CH]NC(=O)CON=O + [H] (hydrogen atom); 358.8
- C-C: N[C]=O + [CH2]NC(=O)CON=O; 343.3
- C-O: [CH2]C(=O)NCC(N)=O + [O]N=O; 230.9
- N-O: NC(=O)CNC(=O)C[O] + [N]=O; 168.0